Computed proton affinities of CC(C)c1cccc(F)n1 (isolated molecules, 298.15 K, from a machine-learned potential, ±0.5 kcal/mol):

ion formed: atom, proton affinity (kcal/mol)
- CC(C)c1cccc(F)[nH+]1: N, 217.4